Geometry, computed (gas phase, Å, at the energy minimum)

**NS(=O)(=O)c1cc2cc(/C=N/O)cc(F)c2nn1, C9H7FN4O3S**

Rotational constants (GHz): 0.925, 0.171, 0.148

25
NS(=O)(=O)c1cc2cc(/C=N/O)cc(F)c2nn1
N 1.1624 4.2826 -2.4174
S 0.3188 2.9754 -2.8776
O -0.9689 3.4259 -3.2743
O 1.1541 2.2060 -3.7381
C 0.0917 2.0062 -1.4037
C 0.2310 0.6443 -1.4312
C -0.0290 -0.0392 -0.2328
C 0.0544 -1.4439 -0.0858
C -0.2268 -2.0269 1.1260
C -0.1451 -3.4799 1.2535
N -0.4236 -4.0395 2.3680
O -0.2842 -5.4175 2.2726
C -0.5957 -1.2253 2.2431
C -0.6696 0.1241 2.1063
F -1.0077 0.8782 3.1443
C -0.3931 0.7702 0.8683
N -0.4862 2.1239 0.8143
N -0.2502 2.7301 -0.3126
H 0.6736 4.8293 -1.7210
H 2.1172 4.0715 -2.1662
H 0.5288 0.1347 -2.3368
H 0.3347 -2.0495 -0.9373
H 0.1507 -4.0732 0.3926
H -0.5233 -5.7193 3.1523
H -0.8141 -1.6880 3.1935

**CC(C)(C)CNC(=O)Cc1ccccc1, C13H19NO**

Rotational constants (GHz): 0.953, 0.364, 0.308

34
CC(C)(C)CNC(=O)Cc1ccccc1
C -0.1047 -0.4264 2.3431
C -0.2774 1.0751 2.1263
C -1.7076 1.3730 1.6867
C 0.0308 1.8188 3.4223
C 0.7147 1.5723 1.0668
N 0.5580 0.9437 -0.2268
C -0.0631 1.5556 -1.2627
O -0.4885 2.6969 -1.2139
C -0.1900 0.7348 -2.5453
C 0.1205 -0.7294 -2.4214
C 1.3794 -1.2268 -2.7572
C 1.6826 -2.5743 -2.5855
C 0.7271 -3.4431 -2.0717
C -0.5334 -2.9588 -1.7344
C -0.8323 -1.6129 -1.9090
H -0.7701 -0.7749 3.1336
H 0.9196 -0.6665 2.6362
H -0.3456 -0.9891 1.4393
H -1.8505 2.4401 1.5188
H -2.4139 1.0421 2.4493
H -1.9476 0.8556 0.7574
H -0.0941 2.8947 3.2921
H -0.6394 1.4949 4.2192
H 1.0558 1.6322 3.7477
H 1.7337 1.3970 1.4194
H 0.5838 2.6424 0.9123
H 0.8398 -0.0130 -0.3469
H -1.2102 0.8917 -2.8943
H 0.4685 1.2079 -3.2748
H 2.1265 -0.5524 -3.1563
H 2.6628 -2.9432 -2.8531
H 0.9604 -4.4896 -1.9378
H -1.2826 -3.6291 -1.3371
H -1.8132 -1.2390 -1.6423

**O=C(CS)C(=O)Cc1ccco1, C8H8O3S**

Rotational constants (GHz): 1.145, 0.657, 0.572

20
O=C(CS)C(=O)Cc1ccco1
O -2.2041 0.4938 1.0385
C -1.6296 1.0249 0.1175
C -2.2042 1.1831 -1.2621
S -1.2483 0.1346 -2.4006
C -0.2220 1.6062 0.3281
O 0.1334 2.5491 -0.3393
C 0.6232 0.9347 1.3842
C 1.0120 -0.4133 0.8884
C 0.5891 -1.6708 1.1699
C 1.3019 -2.5414 0.2844
C 2.0928 -1.7421 -0.4695
O 1.9296 -0.4377 -0.1198
H -3.2267 0.8178 -1.2673
H -2.1648 2.2162 -1.5944
H -0.1974 0.9562 -2.4993
H 1.4956 1.5551 1.5775
H 0.0331 0.8139 2.2903
H -0.1465 -1.9373 1.9077
H 1.2321 -3.6121 0.2201
H 2.8008 -1.9312 -1.2542

**O=CCCOC(F)(F)F, C4H5F3O2**

Rotational constants (GHz): 4.061, 0.722, 0.692

14
O=CCCOC(F)(F)F
O -0.8412 2.4213 -1.2672
C -1.3783 1.3728 -1.5312
C -0.9952 0.0622 -0.9076
C 0.1409 0.2139 0.0720
O 0.3993 -1.1035 0.5888
C 1.3802 -1.1711 1.4956
F 1.1301 -0.4271 2.5791
F 1.5081 -2.4288 1.8762
F 2.5565 -0.7561 1.0118
H -2.2008 1.3312 -2.2650
H -1.8765 -0.3585 -0.4176
H -0.7289 -0.6364 -1.7041
H -0.1275 0.8825 0.8871
H 1.0334 0.5975 -0.4177